A relaxed molecule: calculated positions (Å); atoms in no particular order

atom x y z
H1 -0.456 -2.942 -2.029
F2 -1.451 4.178 2.135
F3 0.396 4.316 1.047
H4 3.743 -2.277 -0.371
H5 1.416 -1.507 -2.830
H6 -2.521 0.550 -0.848
H7 0.734 -0.965 1.475
H8 1.118 -0.365 -1.542
C9 -0.296 3.545 1.898
F10 0.388 3.522 3.047
O11 1.659 -3.181 -0.273
C12 -0.397 -1.896 -1.742
C13 1.961 -2.212 -0.923
C14 0.106 -0.140 1.167
C15 -0.519 2.171 1.344
O16 3.209 -1.710 -0.943
H17 1.083 1.276 2.455
C18 -1.536 1.968 0.417
H19 -2.135 -1.952 -0.508
C20 -1.078 -1.723 -0.383
C21 -0.904 -0.361 0.230
H22 -0.648 -2.476 0.277
C23 -1.726 0.708 -0.133
Cl24 -1.310 -1.008 -3.014
H25 -2.181 2.788 0.136
C26 0.304 1.118 1.724
C27 1.042 -1.419 -1.809

Bonds of each atom but hydrogen, with their lengths:
F2: C9 1.338
F3: C9 1.341
C9: F2 1.338, F3 1.341, F10 1.337, C15 1.498
F10: C9 1.337
O11: C13 1.205
C12: H1 1.086, C20 1.530, Cl24 1.800, C27 1.517
C13: O11 1.205, O16 1.345, C27 1.503
C14: H7 1.082, C21 1.395, C26 1.390
C15: C9 1.498, C18 1.391, C26 1.389
O16: H4 0.966, C13 1.345
C18: C15 1.391, C23 1.388, H25 1.080
C20: C12 1.530, H19 1.089, C21 1.504, H22 1.090
C21: C14 1.395, C20 1.504, C23 1.397
C23: H6 1.081, C18 1.388, C21 1.397
Cl24: C12 1.800
C26: C14 1.390, C15 1.389, H17 1.080
C27: H5 1.091, H8 1.090, C12 1.517, C13 1.503

Double bond: O11=C13
Aromatic bonds: C14:C21, C14:C26, C15:C18, C15:C26, C18:C23, C21:C23

C12 [C@H]: H1, Cl24, C20 anticlockwise seen from C27

SMILES: O=C(O)C[C@H](Cl)Cc1ccc(C(F)(F)F)cc1

Atoms in the order of the SMILES: O11, C13, O16, C27, C12, Cl24, C20, C21, C14, C26, C15, C9, F3, F2, F10, C18, C23